Conformers (calculated, gas phase, atoms numbered as in the SMILES, hydrogens last, ±0.004 eV)

C[P@@](COC(=O)c1ncnc2c1CCC2)c1cnccn1

conformer  shape                                                                                      ΔE (eV)
1          C1-P2-C3-O4 47°; P2-C3-O4-C5 95°; C3-O4-C5-O6 7°; O4-C5-C7-N8 -3°; C1-P2-C16-C17 166°      0.000
2          C1-P2-C3-O4 55°; P2-C3-O4-C5 111°; C3-O4-C5-O6 8°; O4-C5-C7-N8 -23°; C1-P2-C16-C17 -163°   0.010
3          C1-P2-C3-O4 45°; P2-C3-O4-C5 100°; C3-O4-C5-O6 13°; O4-C5-C7-N8 19°; C1-P2-C16-C17 -6°     0.012
4          C1-P2-C3-O4 57°; P2-C3-O4-C5 106°; C3-O4-C5-O6 13°; O4-C5-C7-N8 -13°; C1-P2-C16-C17 -170°  0.026
5          C1-P2-C3-O4 52°; P2-C3-O4-C5 180°; C3-O4-C5-O6 0°; O4-C5-C7-N8 -10°; C1-P2-C16-C17 -151°   0.077

SC=C=CCc1ccco1

conformer  shape                                                  ΔE (eV)
1          H11-S1-C2-C3 1°; C3-C4-C5-C6 -119°; C4-C5-C6-C7 112°   0.000
2          H11-S1-C2-C3 1°; C3-C4-C5-C6 121°; C4-C5-C6-C7 -114°   0.006
3          H11-S1-C2-C3 0°; C3-C4-C5-C6 -120°; C4-C5-C6-C7 -112°  0.008

C=Cc1cscc1C(C)=O

conformer  shape                                 ΔE (eV)
1          C1-C2-C3-C4 -32°; C6-C7-C8-C9 -2°     0.000
2          C1-C2-C3-C4 -41°; C6-C7-C8-C9 169°    0.077
3          C1-C2-C3-C4 180°; C6-C7-C8-C9 13°     0.130
4          C1-C2-C3-C4 -151°; C6-C7-C8-C9 -126°  0.133

C#C/C=C/[C@@H](C=O)CC=C

conformer  shape                                                                     ΔE (eV)
1          C3-C4-C5-C6 111°; C4-C5-C6-O7 118°; C4-C5-C8-C9 65°; C5-C8-C9-C10 118°    0.000
2          C3-C4-C5-C6 108°; C4-C5-C6-O7 122°; C4-C5-C8-C9 66°; C5-C8-C9-C10 -118°   0.009
3          C3-C4-C5-C6 96°; C4-C5-C6-O7 122°; C4-C5-C8-C9 70°; C5-C8-C9-C10 4°       0.031
4          C3-C4-C5-C6 -30°; C4-C5-C6-O7 114°; C4-C5-C8-C9 170°; C5-C8-C9-C10 -114°  0.032
5          C3-C4-C5-C6 114°; C4-C5-C6-O7 -115°; C4-C5-C8-C9 179°; C5-C8-C9-C10 118°  0.039

CC(=O)Nc1ccc2c(C(=O)O)c[nH]c2c1

conformer  shape                                                                           ΔE (eV)
1          C1-C2-N4-C5 178°; C2-N4-C5-C6 -179°; C8-C9-C10-O11 0°; C9-C10-O12-H23 180°      0.000
2          C1-C2-N4-C5 -178°; C2-N4-C5-C6 179°; C8-C9-C10-O11 -180°; C9-C10-O12-H23 -180°  0.024
3          C1-C2-N4-C5 178°; C2-N4-C5-C6 3°; C8-C9-C10-O11 0°; C9-C10-O12-H23 -180°        0.112
4          C1-C2-N4-C5 -178°; C2-N4-C5-C6 -2°; C8-C9-C10-O11 -180°; C9-C10-O12-H23 180°    0.124
5          C1-C2-N4-C5 2°; C2-N4-C5-C6 -57°; C8-C9-C10-O11 -180°; C9-C10-O12-H23 180°      0.177

FC/N=C/C=C/c1ccc(Cl)cc1

conformer  shape                                                 ΔE (eV)
1          F1-C2-N3-C4 1°; N3-C4-C5-C6 -179°; C5-C6-C7-C8 -1°    0.000
2          F1-C2-N3-C4 0°; N3-C4-C5-C6 -1°; C5-C6-C7-C8 -2°      0.115
3          F1-C2-N3-C4 -132°; N3-C4-C5-C6 180°; C5-C6-C7-C8 -5°  0.138